A relaxed molecule: calculated positions (bohr); atoms in the order of the SMILES, hydrogens last

COC[C@@H]1NC(=O)[C@H]1[N+](=O)[O-]:

atom x y z
C1 -3.801 2.211 -4.174
O2 -2.166 0.385 -3.118
C3 -0.746 1.369 -1.102
C4 0.789 -0.783 -0.051
N5 -0.715 -2.760 1.169
C6 0.399 -2.580 3.479
O7 0.203 -3.688 5.439
C8 2.028 -0.314 2.540
N9 4.781 -0.814 2.664
O10 6.058 0.632 3.927
O11 5.564 -2.662 1.525
H12 -4.830 1.297 -5.694
H13 -5.140 2.905 -2.761
H14 -2.735 3.811 -4.932
H15 0.509 2.889 -1.745
H16 -1.997 2.130 0.366
H17 2.105 -1.524 -1.447
H18 -1.976 -3.998 0.463
H19 1.673 1.487 3.448